Proton affinities (computed, isolated molecules, 298.15 K, ±0.5 kcal/mol)

CSCC(=O)Nc1cccc(C2CC2)c1:

{"ion_formed": "CSCC(=[OH+])Nc1cccc(C2CC2)c1", "atom": "O", "proton_affinity_kcal_per_mol": 215.8}

C=CC(C=O)P(C)C:

{"ion_formed": "C=CC(C=O)[PH+](C)C", "atom": "P", "proton_affinity_kcal_per_mol": 226.0}
{"ion_formed": "C=CC(C=[OH+])P(C)C", "atom": "O", "proton_affinity_kcal_per_mol": 199.8}

COc1cccc(C(=O)Nc2cnoc2)c1:

{"ion_formed": "COc1cccc(C(=[OH+])Nc2cnoc2)c1", "atom": "O", "proton_affinity_kcal_per_mol": 209.7}
{"ion_formed": "COc1cccc(C(=O)Nc2c[nH+]oc2)c1", "atom": "N", "proton_affinity_kcal_per_mol": 208.8}
{"ion_formed": "C[OH+]c1cccc(C(=O)Nc2cnoc2)c1", "atom": "O", "proton_affinity_kcal_per_mol": 181.8}

c1cc2sccc2cn1:

{"ion_formed": "c1cc2sccc2c[nH+]1", "atom": "N", "proton_affinity_kcal_per_mol": 227.7}